# Bond dissociation enthalpies (computed, isolated molecules, 298.15 K, from a machine-learned potential, ±0.02 eV)

## N#Cc1cccnc1-c1ccccc1

bond: radicals formed, bond dissociation enthalpy (eV)
C-H: N#Cc1cc[c]nc1-c1ccccc1 + hydrogen atom ([H]), 4.655
C-H: N#Cc1cccnc1-c1c[c]ccc1 + hydrogen atom ([H]), 4.892
C-H: N#Cc1cccnc1-c1cc[c]cc1 + hydrogen atom ([H]), 4.897
C-H: N#Cc1[c]ccnc1-c1ccccc1 + hydrogen atom ([H]), 4.934
C-H: N#Cc1cccnc1-c1[c]cccc1 + hydrogen atom ([H]), 4.946
C-H: N#Cc1c[c]cnc1-c1ccccc1 + hydrogen atom ([H]), 4.955
C-C: N#Cc1[c]nccc1 + phenyl radical ([c]1ccccc1), 4.960
C-C: [C]#N + [c]1cccnc1-c1ccccc1, 5.643

## N#Cc1cccnc1Br

C-Br: N#Cc1[c]nccc1 + bromine atom ([Br]), 3.328
C-H: N#Cc1cc[c]nc1Br + hydrogen atom ([H]), 4.719
C-H: N#Cc1[c]ccnc1Br + hydrogen atom ([H]), 4.952
C-H: N#Cc1c[c]cnc1Br + hydrogen atom ([H]), 4.976
C-C: [C]#N + Brc1[c]cccn1, 5.712

## N#Cc1cccnc1C1CC1

C-H: N#Cc1cccnc1[C]1CC1 + hydrogen atom ([H]), 4.362
C-H: N#Cc1cc[c]nc1C1CC1 + hydrogen atom ([H]), 4.656
C-H: N#Cc1cccnc1C1[CH]C1 + hydrogen atom ([H]), 4.737
C-C: N#Cc1[c]nccc1 + [CH]1CC1, 4.916
C-H: N#Cc1[c]ccnc1C1CC1 + hydrogen atom ([H]), 4.930
C-H: N#Cc1c[c]cnc1C1CC1 + hydrogen atom ([H]), 4.962
C-C: [C]#N + [c]1cccnc1C1CC1, 5.796